## Computed tautomeric equilibria (gas phase, 298.15 K, ±0.014 to 0.03 eV)

tautomer A,tautomer B,ΔH (A to B) (eV),ΔG (A to B) (eV)
COC(CN)CC(=O)O,COC(C=C(O)O)CN,0.913,0.880
COc1ccc(CC(CN)CC(=O)O)cc1,COc1ccc(CC(C=C(O)O)CN)cc1,0.848,0.851
CSCC(CN)[N+](=O)[O-],CSCC(CN)=[N+]([O-])O,0.479,0.464
NCC(CC1CCC1)C(N)=O,N=C(O)C(CN)CC1CCC1,0.537,0.521
NCC(CC1CCC1)C(N)=O,NCC(CC1CCC1)=C(N)O,0.869,0.870
NCC(CC=O)c1ccc([N+](=O)[O-])cc1,NCC(C=CO)c1ccc([N+](=O)[O-])cc1,0.227,0.263
NCC(CCCl)[N+](=O)[O-],NCC(CCCl)=[N+]([O-])O,0.459,0.480
NCC(CCF)[N+](=O)[O-],NCC(CCF)=[N+]([O-])O,0.465,0.496
NCC(CCO)CC(=O)O,NCC(C=C(O)O)CCO,0.932,0.904
NCC(CCl)C(=O)O,NCC(CCl)=C(O)O,0.802,0.783
NCC(Cc1ccncc1)[N+](=O)[O-],NCC(Cc1ccncc1)=[N+]([O-])O,0.516,0.501
NCC(N)CCC(=O)O,NCC(N)CC=C(O)O,0.901,0.930
NCC(O)CC=O,NCC(O)C=CO,0.401,0.408